Geometry (computed, isolated molecules, Å, at the energy minimum)

**C#C/C=C\OCCOC, C7H10O2**

Rotational constants (GHz): 3.201, 0.747, 0.692

19
C#C/C=C\OCCOC
H 0.798 2.096 -0.049
O -0.067 0.476 1.729
C 1.223 0.388 1.171
H 2.244 1.186 -0.524
C -0.750 -1.979 -3.689
H -1.225 1.248 -0.463
H 0.042 -1.319 2.755
C -0.169 -0.260 2.927
C -0.820 0.526 -1.160
H -1.187 -0.151 3.288
C -1.613 -0.172 -1.986
C 1.223 1.096 -0.159
H -2.673 0.025 -1.946
H 0.524 0.120 3.682
H 1.960 0.861 1.833
C -1.135 -1.146 -2.902
H -0.403 -2.706 -4.379
O 0.519 0.369 -1.155
H 1.509 -0.659 1.028

**N[C@@]1(NC(=O)Nc2ccccc2)CCC[C@H]1O, C12H17N3O2**

Rotational constants (GHz): 1.507, 0.200, 0.185

34
N[C@@]1(NC(=O)Nc2ccccc2)CCC[C@H]1O
H 0.879 2.278 0.174
H 2.711 -1.093 -1.860
H 2.744 1.048 -4.006
C 3.139 0.656 -3.072
H -1.729 0.957 2.399
C -2.233 0.034 2.627
C -0.324 -0.114 0.262
H -0.985 -2.038 0.346
H -4.491 -1.279 4.807
C 2.176 -0.388 -2.500
N -1.095 -1.134 0.767
C 1.214 0.424 -1.637
C -3.133 -0.048 3.684
C -3.793 -1.233 3.984
C -2.651 -2.294 2.150
C 2.177 1.407 -0.931
O -0.398 1.041 0.661
H -4.048 -3.293 3.420
C 3.197 1.775 -2.011
H -3.317 0.835 4.280
H 2.904 2.734 -2.431
H 0.490 -1.462 -1.031
N 0.329 1.192 -2.476
H -0.090 1.947 -1.948
H 1.646 -0.955 -3.268
H -2.462 -3.174 1.548
H 4.115 0.223 -3.278
H 4.190 1.889 -1.580
C -1.988 -1.100 1.853
C -3.545 -2.360 3.207
N 0.544 -0.508 -0.714
O 1.572 2.573 -0.436
H -0.399 0.615 -2.872
H 2.655 0.846 -0.120

**NC(=O)C=C=CCCO, C6H9NO2**

Rotational constants (GHz): 3.100, 0.986, 0.795

18
NC(=O)C=C=CCCO
H -1.002 -3.292 -2.041
H 0.603 -0.366 1.314
H -1.434 -0.996 -2.189
H -1.333 1.859 0.835
N -0.299 -3.193 -1.337
O 0.853 -1.861 0.072
C 0.543 1.536 1.810
H -0.186 3.189 0.629
C -0.645 -0.824 -1.469
H 0.281 2.064 2.726
H 1.607 1.708 1.618
H 0.087 -4.011 -0.904
H 0.999 1.991 -1.168
C -0.288 2.104 0.656
C 0.042 -1.981 -0.833
C 0.175 1.513 -0.648
C -0.277 0.385 -1.117
O 0.274 0.177 2.046

**N=C(N)CCCl, C3H7ClN2**

Rotational constants (GHz): 8.586, 1.197, 1.065

13
N=C(N)CCCl
C -0.684 0.297 -0.032
C -1.006 -0.013 1.412
H -0.306 0.459 2.090
H -0.736 1.376 -0.197
N 1.427 -0.761 0.445
H 1.941 -0.113 -2.031
H 0.465 0.674 -2.263
C 0.682 -0.199 -0.425
N 0.975 -0.035 -1.765
H 2.316 -1.051 0.042
Cl -2.637 0.603 1.810
H -1.430 -0.157 -0.686
H -1.009 -1.081 1.599

**CC(=O)N[C@@H]1C(=O)NC(=O)[C@@H]1c1ccc(N)cc1, C12H13N3O3**

Rotational constants (GHz): 0.530, 0.368, 0.274

31
CC(=O)N[C@@H]1C(=O)NC(=O)[C@@H]1c1ccc(N)cc1
C 0.099 -1.003 0.149
H -2.798 -0.928 1.924
H 1.153 2.952 1.060
C 0.519 -0.585 2.496
C 1.317 3.185 0.009
N -0.981 -1.416 -2.941
C -1.264 -1.060 0.434
H 1.222 -0.399 3.298
C 0.982 -0.765 1.201
C -0.847 -0.640 2.777
N 0.396 1.409 -1.367
C 0.634 -1.124 -1.257
H -1.695 -1.852 -3.502
C -0.796 -0.052 -2.885
H -1.982 -1.254 -0.355
O 2.549 1.270 -0.745
H -0.655 -0.599 4.795
O -0.160 -3.334 -1.979
H 1.301 0.221 -2.803
H 1.674 -1.436 -1.221
H 0.472 3.765 -0.355
H 2.230 3.767 -0.074
N -1.320 -0.399 4.067
H -2.214 -0.817 4.266
H -0.440 1.960 -1.453
H 2.042 -0.702 0.998
C 1.497 1.890 -0.735
C -0.167 -2.137 -2.067
O -1.508 0.787 -3.377
C -1.735 -0.880 1.727
C 0.475 0.176 -2.086

**C#C[C@@]1(C(=C)C#N)[C@@H](C)CC(F)(F)[C@@H](O)[C@@H]1[C@](N)(F)CN, C14H18F3N3O**

Rotational constants (GHz): 0.372, 0.339, 0.255

39
C#C[C@@]1(C(=C)C#N)[C@@H](C)CC(F)(F)[C@@H](O)[C@@H]1[C@](N)(F)CN
F -2.538 -0.212 1.367
H -1.072 -0.385 -3.356
H 0.275 1.341 3.148
N -0.566 2.541 -2.480
H 1.558 -0.334 0.859
C -0.304 -0.903 1.631
F -2.168 -2.259 2.004
H -1.293 -2.679 -0.356
N 1.115 3.146 2.607
C -1.206 -0.695 -1.200
H 1.880 3.505 2.052
H -0.103 -2.657 2.420
N -0.754 2.089 0.830
C -1.814 -1.727 -0.259
H -2.868 -1.881 -0.490
H -0.920 -2.069 -2.844
O 0.437 -2.084 1.869
H 2.426 1.074 -3.202
C 0.302 -0.487 -0.862
C 0.480 1.446 1.002
H 1.931 1.156 2.546
H -1.712 0.259 -1.034
C -1.712 -1.269 1.163
C 0.996 -1.773 -1.040
C 0.526 -0.053 0.644
C -1.429 -1.126 -2.644
C 0.994 1.707 2.421
C 2.077 0.333 -2.499
H -1.045 2.162 -0.132
C 0.122 1.649 -2.205
H 2.061 -3.754 -1.321
H 2.688 -0.536 -2.312
C 0.911 0.498 -1.869
H 1.305 3.364 3.574
C 1.562 -2.824 -1.203
H -0.448 -0.351 2.560
H -2.495 -1.269 -2.820
F 1.508 2.042 0.189
H -0.707 3.013 1.242